A distorted molecule, calculated positions (Å), relaxed positions (Å), forces (meV/Å, ±9) and work on the way back, half of force times distance (meV). Atoms in the order of the SMILES, hydrogens last

C/C(=C/C(C)(C)C)OC(F)(F)F

atom x y z x0 y0 z0 Fx Fy Fz work
C1 0.851 0.333 -2.664 0.851 0.349 -2.648 767 2241 1505 30
C2 0.531 0.198 -1.181 0.550 0.234 -1.191 1042 1162 -847 35
C3 -0.361 -0.609 -0.628 -0.325 -0.606 -0.644 880 561 63 16
C4 -0.649 -0.781 0.827 -0.661 -0.795 0.821 -1676 -857 -598 18
C5 -1.180 0.500 1.433 -1.164 0.509 1.447 814 -127 1434 16
C6 0.550 -1.308 1.541 0.562 -1.302 1.591 1165 555 1830 54
C7 -1.795 -1.838 0.905 -1.771 -1.842 0.916 2311 -679 1077 35
O8 1.360 0.999 -0.328 1.337 1.012 -0.321 -899 -423 131 8
C9 1.479 2.305 -0.579 1.487 2.319 -0.587 -55 309 -505 4
F10 2.366 2.500 -1.576 2.355 2.554 -1.575 -559 443 109 15
F11 1.968 2.912 0.494 1.951 2.905 0.503 -291 -156 -162 2
F12 0.299 2.920 -0.915 0.339 2.907 -0.929 1310 -702 217 29
H13 0.289 -0.344 -3.192 0.264 -0.386 -3.190 -1288 -1656 -1235 50
H14 1.910 0.179 -2.864 1.908 0.168 -2.839 -26 -85 136 2
H15 0.604 1.355 -3.051 0.607 1.337 -3.035 153 -803 445 11
H16 -0.834 -1.239 -1.332 -0.844 -1.242 -1.351 -635 -614 -534 9
H17 -0.408 1.251 1.478 -0.391 1.274 1.455 217 347 -150 8
H18 -1.464 0.324 2.481 -1.470 0.327 2.478 -40 -75 -251 0
H19 -2.026 0.896 0.928 -2.024 0.895 0.899 -733 241 -623 8
H20 0.349 -1.460 2.626 0.296 -1.475 2.635 -178 -98 -624 3
H21 1.378 -0.584 1.550 1.375 -0.579 1.560 -256 -132 -274 -1
H22 0.947 -2.232 1.150 0.920 -2.243 1.171 -122 -333 -295 0
H23 -2.646 -1.503 0.411 -2.664 -1.513 0.383 -1544 583 -897 24
H24 -1.450 -2.789 0.454 -1.449 -2.792 0.490 -264 411 252 4
H25 -2.023 -2.007 1.963 -2.042 -2.012 1.958 -94 -113 -205 2

Sum of the work: 382 meV. Energy above the relaxed shape: 377 meV